Computed interaction energies of CC(C)CCN and COC=O, N···C (isolated molecules, molecules kept rigid in the shapes that they have in contact, zero with the same shapes far apart, from a machine-learned potential, ±0.4 kJ/mol)

distance (Å): interaction energy (kJ/mol)
2.81: -9
3.01: -17
3.21: -19
3.41: -18
3.61: -16
3.91: -12
4.21: -9
4.71: -5
5.21: -3
6.21: -1
7.21: -1
9.21: 0